# Calculated conformers (isolated molecules, atoms numbered as in the SMILES, hydrogens last, machine-learned potential, ±0.004 eV)

## NN[C@@H]1C[C@@H](CS(N)(=O)=O)[C@@H](C(F)F)[C@@H]1O

conformer,shape,energy above the lowest (eV)
1,H17-N1-N2-C3 -86°; N1-N2-C3-C4 55°; C4-C5-C6-S7 -168°; C5-C6-S7-N8 176°; C6-S7-N8-H26 -115°,0.000
2,H17-N1-N2-C3 -158°; N1-N2-C3-C4 -165°; C4-C5-C6-S7 -156°; C5-C6-S7-N8 -174°; C6-S7-N8-H26 -122°,0.019
3,H17-N1-N2-C3 86°; N1-N2-C3-C4 -62°; C4-C5-C6-S7 -70°; C5-C6-S7-N8 -178°; C6-S7-N8-H26 116°,0.027
4,H17-N1-N2-C3 77°; N1-N2-C3-C4 33°; C4-C5-C6-S7 -65°; C5-C6-S7-N8 -167°; C6-S7-N8-H26 -122°,0.028
5,H17-N1-N2-C3 78°; N1-N2-C3-C4 -174°; C4-C5-C6-S7 -64°; C5-C6-S7-N8 80°; C6-S7-N8-H26 -126°,0.051

## NN[C@H]1C[C@@H](Cc2cc(CO)cc3nnncc23)C1

conformer,shape,energy above the lowest (eV)
1,H20-N1-N2-C3 86°; N1-N2-C3-C4 62°; C4-C5-C6-C7 172°; C5-C6-C7-C8 -99°; C8-C9-C10-O11 -50°,0.000
2,H20-N1-N2-C3 -156°; N1-N2-C3-C4 -175°; C4-C5-C6-C7 -67°; C5-C6-C7-C8 99°; C8-C9-C10-O11 51°,0.028
3,H20-N1-N2-C3 31°; N1-N2-C3-C4 -168°; C4-C5-C6-C7 173°; C5-C6-C7-C8 -100°; C8-C9-C10-O11 -33°,0.031
4,H20-N1-N2-C3 -32°; N1-N2-C3-C4 -180°; C4-C5-C6-C7 48°; C5-C6-C7-C8 92°; C8-C9-C10-O11 50°,0.036
5,H20-N1-N2-C3 84°; N1-N2-C3-C4 -174°; C4-C5-C6-C7 171°; C5-C6-C7-C8 -99°; C8-C9-C10-O11 -35°,0.063

## NN[C@H]1C[C@H](Cc2cc(CO)cc3nnncc23)C1

conformer,shape,energy above the lowest (eV)
1,H20-N1-N2-C3 -156°; N1-N2-C3-C4 77°; C4-C5-C6-C7 66°; C5-C6-C7-C8 -100°; C8-C9-C10-O11 48°,0.000
2,H20-N1-N2-C3 157°; N1-N2-C3-C4 -174°; C4-C5-C6-C7 66°; C5-C6-C7-C8 -101°; C8-C9-C10-O11 51°,0.000
3,H20-N1-N2-C3 -31°; N1-N2-C3-C4 63°; C4-C5-C6-C7 -171°; C5-C6-C7-C8 101°; C8-C9-C10-O11 -52°,0.001
4,H20-N1-N2-C3 -31°; N1-N2-C3-C4 62°; C4-C5-C6-C7 -170°; C5-C6-C7-C8 -79°; C8-C9-C10-O11 -52°,0.041
5,H20-N1-N2-C3 -85°; N1-N2-C3-C4 -178°; C4-C5-C6-C7 73°; C5-C6-C7-C8 1°; C8-C9-C10-O11 -35°,0.098